A relaxed molecule, calculated positions (Å). Atoms in the order of the SMILES, hydrogens last

CC(=O)O[C@@H](O)CC(=O)Cc1ccc(Cl)cc1

atom,x (Å),y (Å),z (Å)
C1,0.739,1.162,-2.532
C2,-0.619,0.548,-2.412
O3,-1.492,0.602,-3.246
O4,-0.767,-0.097,-1.242
C5,-2.082,-0.657,-1.027
O6,-2.353,-1.671,-1.927
C7,-2.047,-1.240,0.362
C8,-1.863,-0.167,1.418
O9,-2.535,0.839,1.407
C10,-0.781,-0.389,2.458
C11,0.553,-0.086,1.820
C12,0.919,1.241,1.592
C13,2.103,1.550,0.938
C14,2.922,0.517,0.498
Cl15,4.386,0.895,-0.347
C16,2.583,-0.809,0.719
C17,1.398,-1.101,1.383
H18,0.844,1.624,-3.507
H19,0.868,1.904,-1.745
H20,1.502,0.400,-2.385
H21,-2.795,0.164,-1.106
H22,-2.460,-1.245,-2.785
H23,-1.258,-1.990,0.406
H24,-3.002,-1.733,0.549
H25,-0.976,0.279,3.294
H26,-0.806,-1.423,2.803
H27,0.263,2.037,1.917
H28,2.389,2.577,0.762
H29,3.239,-1.597,0.377
H30,1.130,-2.136,1.556

Bonds of each atom but hydrogen, with their lengths:
C1: C2 1.495, H18 1.084, H19 1.089, H20 1.088
C2: C1 1.495, O3 1.209, O4 1.344
O3: C2 1.209
O4: C2 1.344, C5 1.445
C5: O4 1.445, O6 1.383, C7 1.507, H21 1.090
O6: C5 1.383, H22 0.964
C7: C5 1.507, C8 1.517, H23 1.089, H24 1.091
C8: C7 1.517, O9 1.210, C10 1.517
O9: C8 1.210
C10: C8 1.517, C11 1.509, H25 1.088, H26 1.090
C11: C10 1.509, C12 1.395, C17 1.391
C12: C11 1.395, C13 1.387, H27 1.081
C13: C12 1.387, C14 1.390, H28 1.081
C14: C13 1.390, Cl15 1.732, C16 1.386
Cl15: C14 1.732
C16: C14 1.386, C17 1.389, H29 1.081
C17: C11 1.391, C16 1.389, H30 1.083